Computed positions (Å) and forces (eV/Å, ±0.009), one bond to hydrogen stretched or pressed. Atoms in the order of the SMILES, hydrogens last

molecule,bond,relaxed length (Å),length (Å),"force on H, away from its neighbour (eV/Å)",energy above the relaxed shape (eV)
CP(C)C[SiH2]C(N)=O,N7–H19,1.007,1.108,-3.345,0.188
O=N[C@@H](CCO)CC1CCC1,C7–H19,1.093,1.312,-3.815,0.514

# CP(C)C[SiH2]C(N)=O

atom x y z Fx Fy Fz
C1 0.392 -2.442 -1.138 0.022 -0.009 -0.014
P2 -0.009 -0.670 -0.907 0.003 0.013 0.011
C3 1.475 0.083 -1.674 -0.021 -0.009 -0.010
C4 0.406 -0.464 0.873 0.000 -0.007 0.005
Si5 0.145 1.274 1.530 0.009 -0.023 -0.007
C6 -1.674 1.853 1.402 -0.175 0.057 -0.049
N7 -2.492 1.309 0.465 -2.893 1.190 -0.250
O8 -2.051 2.722 2.178 0.036 0.021 0.035
H9 1.391 -2.676 -0.764 -0.005 0.003 0.002
H10 0.342 -2.693 -2.197 -0.006 0.004 -0.001
H11 -0.338 -3.054 -0.610 -0.006 -0.005 0.008
H12 1.485 1.157 -1.494 -0.003 0.005 -0.003
H13 2.392 -0.353 -1.276 0.009 0.000 -0.001
H14 1.443 -0.078 -2.751 0.008 -0.001 0.009
H15 -0.259 -1.124 1.440 0.007 0.004 -0.003
H16 1.434 -0.790 1.069 -0.015 0.010 -0.004
H17 0.963 2.238 0.767 -0.002 0.000 0.002
H18 0.505 1.343 2.955 -0.012 -0.002 -0.002
H19 -3.512 1.729 0.359 3.089 -1.241 0.332
H20 -2.135 0.680 -0.237 -0.047 -0.012 -0.062

# O=N[C@@H](CCO)CC1CCC1

atom x y z Fx Fy Fz
O1 1.415 0.999 -1.775 -0.013 0.016 0.002
N2 0.722 0.030 -1.566 0.047 -0.076 0.007
C3 -0.519 0.325 -0.805 -0.259 0.058 0.153
C4 -1.677 -0.052 -1.724 -0.011 0.024 -0.036
C5 -1.831 0.883 -2.904 0.007 -0.025 -0.016
O6 -2.186 2.161 -2.393 0.004 0.014 -0.011
C7 -0.498 -0.529 0.457 -2.830 0.257 1.390
C8 0.561 -0.123 1.461 -0.268 0.059 0.102
C9 0.688 -0.952 2.757 0.012 0.013 0.017
C10 2.216 -0.738 2.689 -0.009 -0.014 0.013
C11 2.055 -0.429 1.186 0.033 -0.026 -0.029
H12 -0.538 1.391 -0.571 0.002 -0.013 -0.003
H13 -2.600 -0.037 -1.142 0.029 0.004 0.005
H14 -1.529 -1.072 -2.085 0.002 -0.007 -0.001
H15 -0.898 0.939 -3.471 0.002 0.004 -0.002
H16 -2.610 0.504 -3.571 0.001 0.006 0.006
H17 -2.158 2.795 -3.111 -0.004 -0.006 0.015
H18 -0.352 -1.576 0.174 -0.183 0.003 0.088
H19 -1.683 -0.445 1.014 3.440 -0.269 -1.628
H20 0.446 0.935 1.712 0.014 -0.019 -0.006
H21 0.431 -1.995 2.567 -0.003 -0.005 -0.006
H22 0.153 -0.608 3.640 0.005 0.003 -0.022
H23 2.860 -1.566 2.975 -0.009 0.014 -0.012
H24 2.512 0.152 3.244 0.000 -0.010 -0.011
H25 2.155 -1.332 0.583 0.010 -0.004 -0.002
H26 2.669 0.356 0.752 -0.016 -0.001 -0.013